Conformers, computed (isolated molecules, atoms numbered as in the SMILES, hydrogens last, from a machine-learned potential, ±0.1 kcal/mol)

**C#Cc1nc(C#C)c2n[nH]cc2c1CCCl**

| conformer | shape | energy above the lowest (kcal/mol) |
| --- | --- | --- |
| 1 | C12-C13-C14-C15 -98°; C13-C14-C15-Cl16 68° | 0.00 |
| 2 | C12-C13-C14-C15 -92°; C13-C14-C15-Cl16 177° | 0.35 |
| 3 | C12-C13-C14-C15 69°; C13-C14-C15-Cl16 63° | 1.89 |
| 4 | C12-C13-C14-C15 0°; C13-C14-C15-Cl16 180° | 4.01 |

**C#Cc1nc(C#CNC)c(OC(F)(F)F)c(Cl)c1O**

| conformer | shape | energy above the lowest (kcal/mol) |
| --- | --- | --- |
| 1 | C5-C10-O11-C12 -92°; C10-O11-C12-F13 -58°; C16-C18-O19-H25 180° | 0.00 |
| 2 | C5-C10-O11-C12 -92°; C10-O11-C12-F13 60°; C16-C18-O19-H25 0° | 1.02 |
| 3 | C5-C10-O11-C12 -92°; C10-O11-C12-F13 -60°; C16-C18-O19-H25 0° | 1.10 |

**C#Cc1nc(C(=O)O)sc1[C@](O)(C(=O)NC(C)(C)C)c1nnns1**

| conformer | shape | energy above the lowest (kcal/mol) |
| --- | --- | --- |
| 1 | N4-C5-C6-O7 179°; C5-C6-O8-H26 0°; S9-C10-C11-O12 68°; C10-C11-O12-H27 100°; C10-C11-C13-O14 -71°; hydrogen bond O8-H···N4 2.13 Å; hydrogen bond O12-H···N21 2.10 Å; hydrogen bond N15-H···O12 2.07 Å | 0.00 |
| 2 | N4-C5-C6-O7 180°; C5-C6-O8-H26 180°; S9-C10-C11-O12 74°; C10-C11-O12-H27 105°; C10-C11-C13-O14 -69°; hydrogen bond O12-H···N21 2.06 Å; hydrogen bond N15-H···O12 2.07 Å | 2.02 |
| 3 | N4-C5-C6-O7 179°; C5-C6-O8-H26 -180°; S9-C10-C11-O12 -141°; C10-C11-O12-H27 87°; C10-C11-C13-O14 -77°; hydrogen bond O12-H···N21 2.19 Å | 2.36 |
| 4 | N4-C5-C6-O7 -1°; C5-C6-O8-H26 180°; S9-C10-C11-O12 15°; C10-C11-O12-H27 -122°; C10-C11-C13-O14 119°; hydrogen bond O12-H···O14 1.83 Å | 4.14 |

**C#Cc1nc(C(=O)n2nnc([N+](=O)[O-])n2)c(F)c([C@H](O)C#C)n1**

| conformer | shape | energy above the lowest (kcal/mol) |
| --- | --- | --- |
| 1 | N4-C5-C6-O7 -128°; C5-C6-N8-N9 21°; N10-C11-N12-O13 -8°; C16-C18-C19-O20 -158°; C18-C19-O20-H26 -34°; hydrogen bond O20-H···N23 2.14 Å | 0.00 |
| 2 | N4-C5-C6-O7 -128°; C5-C6-N8-N9 -159°; N10-C11-N12-O13 -1°; C16-C18-C19-O20 -158°; C18-C19-O20-H26 -35°; hydrogen bond O20-H···N23 2.16 Å | 0.03 |
| 3 | N4-C5-C6-O7 128°; C5-C6-N8-N9 -22°; N10-C11-N12-O13 -177°; C16-C18-C19-O20 -157°; C18-C19-O20-H26 -35°; hydrogen bond O20-H···N23 2.16 Å | 0.05 |
| 4 | N4-C5-C6-O7 57°; C5-C6-N8-N9 8°; N10-C11-N12-O13 178°; C16-C18-C19-O20 -160°; C18-C19-O20-H26 -32°; hydrogen bond O20-H···N23 2.13 Å | 0.26 |
| 5 | N4-C5-C6-O7 55°; C5-C6-N8-N9 -172°; N10-C11-N12-O13 -5°; C16-C18-C19-O20 -161°; C18-C19-O20-H26 -31°; hydrogen bond O20-H···N23 2.12 Å | 0.35 |